Calculated enthalpies of isomers of C7H10N2 (gas phase, 298.15 K, machine-learned potential, ±0.008 eV)

isomer: relative enthalpy (eV)
C=CCC/C(C#N)=N/C: 0.000
C=CCC/C(C#N)=N\C: 0.155